Vibrations (calculated, gas phase, harmonic)

C=C[C@@H](CC#N)OC/C=C\C(N)=O, C9H12N2O2:

Frequencies (harmonic, cm-1): 20, 34, 54, 60, 79, 104, 121, 169, 196, 202, 267, 316, 332, 343, 357, 367, 443, 487, 529, 556, 585, 655, 697, 738, 813, 867, 877, 938, 952, 960, 972, 1016, 1045, 1046, 1065, 1093, 1114, 1149, 1167, 1234, 1254, 1258, 1300, 1315, 1318, 1352, 1377, 1402, 1466, 1467, 1469, 1488, 1628, 1695, 1696, 1751, 2302, 3004, 3024, 3066, 3070, 3122, 3144, 3155, 3168, 3187, 3240, 3612, 3751
Zero-point energy: 125.9 kcal/mol
Entropy at 298.15 K (vibrations below 60 cm^-1 counted as 60): 510.7 J/(mol K)
Rotational constants (GHz): 1.237, 0.360, 0.299

C=C[C@@H](CC#N)OC/C=C/CC, C10H15NO:

Frequencies (harmonic, cm-1): 24, 31, 63, 63, 76, 109, 135, 154, 200, 227, 266, 276, 327, 346, 371, 405, 429, 510, 540, 564, 716, 790, 824, 850, 905, 949, 957, 960, 987, 1000, 1016, 1035, 1042, 1097, 1111, 1120, 1147, 1153, 1187, 1243, 1256, 1283, 1300, 1312, 1323, 1328, 1353, 1365, 1376, 1415, 1428, 1465, 1479, 1491, 1507, 1514, 1518, 1695, 1730, 2302, 2982, 2996, 3031, 3039, 3049, 3072, 3077, 3115, 3123, 3125, 3126, 3145, 3153, 3155, 3241
Zero-point energy: 144.5 kcal/mol
Entropy at 298.15 K (vibrations below 60 cm^-1 counted as 60): 502.8 J/(mol K)
Rotational constants (GHz): 2.250, 0.304, 0.287

C=C[C@@H](CC#N)OC/C=C/CC#N, C10H12N2O:

Frequencies (harmonic, cm-1): 17, 34, 54, 68, 89, 104, 135, 160, 194, 229, 242, 286, 336, 346, 359, 367, 406, 478, 560, 595, 686, 721, 732, 854, 885, 938, 952, 962, 963, 983, 1000, 1019, 1045, 1059, 1098, 1101, 1163, 1177, 1241, 1253, 1272, 1293, 1302, 1315, 1339, 1357, 1367, 1380, 1432, 1467, 1468, 1474, 1512, 1694, 1736, 2301, 2301, 2984, 3001, 3027, 3052, 3070, 3088, 3124, 3144, 3156, 3161, 3194, 3240
Zero-point energy: 126.0 kcal/mol
Entropy at 298.15 K (vibrations below 60 cm^-1 counted as 60): 506.3 J/(mol K)
Rotational constants (GHz): 1.199, 0.363, 0.289

C=C[C@@H](CC#N)OC/C=C\CC#N, C10H12N2O:

Frequencies (harmonic, cm-1): 20, 44, 59, 74, 77, 106, 131, 158, 173, 251, 295, 336, 353, 362, 376, 396, 404, 458, 553, 647, 693, 734, 756, 844, 869, 914, 938, 946, 959, 979, 988, 1019, 1025, 1042, 1065, 1098, 1169, 1177, 1251, 1266, 1277, 1280, 1308, 1324, 1350, 1352, 1373, 1420, 1446, 1469, 1470, 1474, 1511, 1694, 1718, 2295, 2298, 2973, 3008, 3017, 3072, 3080, 3128, 3128, 3142, 3157, 3160, 3182, 3238
Zero-point energy: 126.3 kcal/mol
Entropy at 298.15 K (vibrations below 60 cm^-1 counted as 60): 499.3 J/(mol K)
Rotational constants (GHz): 1.006, 0.645, 0.484

C=C[C@@H](CC#N)OC/C=C/N, C8H12N2O:

Frequencies (harmonic, cm-1): 30, 46, 69, 79, 123, 137, 197, 242, 284, 314, 330, 367, 373, 381, 480, 515, 527, 567, 618, 701, 821, 850, 932, 948, 957, 970, 974, 1013, 1020, 1060, 1108, 1110, 1153, 1157, 1239, 1247, 1293, 1305, 1319, 1334, 1362, 1370, 1375, 1414, 1465, 1479, 1500, 1658, 1694, 1732, 2300, 3024, 3029, 3071, 3103, 3124, 3142, 3152, 3152, 3166, 3239, 3575, 3683
Zero-point energy: 120.1 kcal/mol
Entropy at 298.15 K (vibrations below 60 cm^-1 counted as 60): 463.9 J/(mol K)
Rotational constants (GHz): 1.568, 0.581, 0.545

C=C[C@@H](CC#N)OC/C=C\NC(C)=O, C10H14N2O2:

Frequencies (harmonic, cm-1): 16, 50, 61, 65, 70, 84, 90, 116, 141, 160, 184, 216, 290, 329, 360, 370, 412, 420, 472, 525, 574, 591, 622, 648, 671, 700, 735, 874, 938, 951, 961, 962, 983, 989, 1017, 1019, 1050, 1061, 1068, 1096, 1121, 1167, 1175, 1251, 1255, 1273, 1294, 1299, 1315, 1353, 1377, 1398, 1413, 1439, 1467, 1468, 1485, 1500, 1521, 1523, 1695, 1716, 1766, 2300, 2975, 2998, 3058, 3062, 3073, 3128, 3138, 3144, 3158, 3169, 3207, 3228, 3241, 3608
Zero-point energy: 144.0 kcal/mol
Entropy at 298.15 K (vibrations below 60 cm^-1 counted as 60): 537.6 J/(mol K)
Rotational constants (GHz): 1.086, 0.391, 0.297